**Geometry (calculated, isolated molecules, Å, at the energy minimum)**

32
C13H16O3
C 1.58 -1.35 1.99
H -1.68 -1.17 0.68
C 1.98 -2.68 2.05
H 1.66 1.41 1.92
H 0.37 0.97 -1.86
H -2.69 0.28 0.81
C 0.28 1.11 0.33
H -4.97 2.72 -2.14
H 3.51 -0.33 -0.60
O -0.69 0.56 1.22
H 0.53 -0.57 -1.00
H 3.23 -4.21 1.20
O -4.05 0.42 -1.48
C 2.92 -3.17 1.16
O -2.06 1.45 -1.37
H 4.22 -2.69 -0.49
C 3.48 -2.32 0.20
C 1.67 0.94 0.93
H 0.08 2.18 0.21
C 2.13 -0.49 1.03
H 1.55 -3.33 2.80
H -3.39 3.12 -2.86
H -3.68 3.48 -1.17
C -1.72 -0.09 0.49
H 0.84 -0.96 2.68
H -1.83 -0.59 -1.64
C -3.90 2.77 -1.97
C 3.08 -0.99 0.14
C 0.04 0.40 -1.00
C -1.46 0.20 -0.98
H 2.37 1.51 0.32
C -3.38 1.42 -1.59
SMILES: CC(=O)O[C@@H]1CO[C@@H](Cc2ccccc2)C1